# Computed bond dissociation enthalpies (gas phase, 298.15 K, from a machine-learned potential, ±0.5 kcal/mol)

## Cc1cncc(CN)c1

bond	radicals formed	bond dissociation enthalpy (kcal/mol)
C-C	[CH3] + NCc1c[c]cnc1	103.5
C-C	Cc1c[c]cnc1 + [CH2]N	95.6
C-N	[CH2]c1cncc(C)c1 + [NH2]	73.4
C-H	[CH2]c1cncc(CN)c1 + [H]	89.9
C-H	Cc1[c]ncc(CN)c1 + [H]	106.8
C-H	Cc1cn[c]c(CN)c1 + [H]	106.8
C-H	Cc1cncc([CH]N)c1 + [H]	80.1
N-H	Cc1cncc(C[NH])c1 + [H]	100.1
C-H	Cc1[c]c(CN)cnc1 + [H]	111.8

## Cc1cncc(CO)c1

bond	radicals formed	bond dissociation enthalpy (kcal/mol)
C-C	[CH3] + OCc1c[c]cnc1	103.8
C-C	Cc1c[c]cnc1 + [CH2]O	99.3
C-O	[CH2]c1cncc(C)c1 + [OH]	81.4
C-H	[CH2]c1cncc(CO)c1 + [H]	90.0
C-H	Cc1[c]ncc(CO)c1 + [H]	106.8
C-H	Cc1cn[c]c(CO)c1 + [H]	107.0
C-H	Cc1cncc([CH]O)c1 + [H]	83.1
O-H	Cc1cncc(C[O])c1 + [H]	105.2
C-H	Cc1[c]c(CO)cnc1 + [H]	112.4

## Cc1cncc(Cl)c1

bond	radicals formed	bond dissociation enthalpy (kcal/mol)
C-C	[CH3] + Clc1c[c]cnc1	104.1
C-Cl	Cc1c[c]cnc1 + [Cl]	96.4
C-H	[CH2]c1cncc(Cl)c1 + [H]	90.0
C-H	Cc1[c]ncc(Cl)c1 + [H]	107.7
C-H	Cc1cn[c]c(Cl)c1 + [H]	108.6
C-H	Cc1[c]c(Cl)cnc1 + [H]	113.6

## Cc1cncc(N)c1

bond	radicals formed	bond dissociation enthalpy (kcal/mol)
C-C	[CH3] + Nc1c[c]cnc1	103.4
C-N	Cc1c[c]cnc1 + [NH2]	103.8
C-H	[CH2]c1cncc(N)c1 + [H]	89.7
C-H	Cc1[c]ncc(N)c1 + [H]	107.8
C-H	Cc1cn[c]c(N)c1 + [H]	106.3
N-H	Cc1cncc([NH])c1 + [H]	91.0
C-H	Cc1[c]c(N)cnc1 + [H]	112.5